Geometry and vibrations (calculated, isolated molecules, Å, at the energy minimum)

N#C[C@H]1C[C@@H]1/C=C/Br, C6H6BrN

Vibrational wavenumbers, cm⁻¹: 57, 94, 138, 171, 219, 266, 366, 463, 526, 562, 752, 786, 804, 874, 912, 940, 963, 1066, 1085, 1092, 1116, 1156, 1231, 1236, 1318, 1334, 1435, 1501, 1668, 2292, 3162, 3165, 3175, 3196, 3220, 3257
Zero-point energy: 2.827 eV
Entropy at 298.15 K (vibrations below 60 cm^-1 counted as 60): 388.5 J/(mol K)
Rotational constants (GHz): 7.355, 0.402, 0.392

14
C6H6BrN
C 0.2079 0.3617 -1.2480
C -1.1390 -0.0371 1.9104
C -0.1048 0.5384 1.3061
C 0.5997 -0.0714 0.1552
H -1.1022 -1.2901 -0.5940
N 2.1031 0.7268 -2.9824
C 1.2495 0.5718 -2.2163
C -0.0655 -1.0436 -0.7615
Br -2.0288 0.7565 3.3636
H -0.6391 1.0258 -1.3320
H -1.5460 -0.9961 1.6305
H 1.6651 -0.2046 0.2887
H 0.5387 -1.8325 -1.1800
H 0.2613 1.4943 1.6596

N#C[C@H]1C[C@@H]1/C=C\Br, C6H6BrN

Vibrational wavenumbers, cm⁻¹: 12, 61, 148, 181, 254, 309, 470, 514, 538, 568, 684, 715, 815, 829, 918, 937, 965, 1042, 1085, 1090, 1117, 1155, 1214, 1232, 1315, 1346, 1427, 1498, 1661, 2293, 3152, 3157, 3162, 3197, 3232, 3251
Zero-point energy: 2.823 eV
Entropy at 298.15 K (vibrations below 60 cm^-1 counted as 60): 386.8 J/(mol K)
Rotational constants (GHz): 2.178, 0.907, 0.663

14
C6H6BrN
C -2.2442 0.4860 0.3413
H -1.1292 -1.7857 1.3168
H -0.3772 1.2125 1.0694
C -0.0063 -0.5890 -0.1759
H 2.1944 -0.7368 -0.0047
H 2.7511 1.0772 -1.5111
C 1.7308 0.8042 -1.2955
H 0.3775 -0.9810 1.9686
H -0.5417 -1.0641 -0.9878
C -0.8571 0.3257 0.6840
C 1.3880 -0.1839 -0.4733
Br 0.4618 1.8566 -2.1965
N -3.3615 0.5902 0.0585
C -0.3863 -1.0119 1.2061

COC(=O)c1ccccc1/N=N/[C@H]1CCC[C@H](OC)O1, C14H18N2O4

Vibrational wavenumbers, cm⁻¹: 16, 37, 43, 50, 83, 99, 103, 117, 134, 152, 167, 201, 212, 219, 239, 299, 315, 319, 341, 365, 391, 422, 436, 483, 497, 526, 564, 568, 595, 655, 688, 715, 728, 781, 808, 824, 841, 867, 884, 897, 905, 937, 976, 982, 992, 1004, 1006, 1060, 1068, 1096, 1107, 1113, 1122, 1150, 1159, 1174, 1177, 1186, 1188, 1202, 1222, 1229, 1236, 1246, 1293, 1299, 1311, 1327, 1338, 1366, 1376, 1389, 1397, 1404, 1414, 1477, 1479, 1480, 1480, 1490, 1496, 1498, 1504, 1509, 1520, 1521, 1587, 1629, 1646, 1778, 3014, 3030, 3034, 3044, 3053, 3055, 3065, 3086, 3098, 3107, 3113, 3148, 3148, 3180, 3190, 3203, 3213, 3220
Zero-point energy: 8.507 eV
Entropy at 298.15 K (vibrations below 60 cm^-1 counted as 60): 593.2 J/(mol K)
Rotational constants (GHz): 0.579, 0.172, 0.145

38
C14H18N2O4
C -0.1938 -2.6983 1.5951
C -0.7786 -3.6318 2.4398
H -3.8920 -2.3086 2.6320
H 0.8345 -2.7906 1.2774
C -3.0547 -0.2839 1.0668
H 1.5333 3.9862 -0.6469
H -0.1048 2.1054 -0.0989
H 3.6925 3.2741 -1.7842
C 0.9773 1.9732 -0.0986
N 0.7760 -0.3759 0.4410
H -4.9010 0.9328 -0.3450
H 3.6210 2.7877 -0.0874
C 3.2408 -0.2460 -3.3066
H 2.9879 -0.2230 -4.3620
H 1.3328 2.0799 0.9289
H 0.8281 0.3573 -1.5282
H -6.1981 0.2353 0.6656
C 1.2890 0.5602 -0.5572
O -2.5787 0.7935 0.8104
H -0.1953 -4.4668 2.8008
H -5.0332 1.4011 1.3574
H 2.6384 -1.0012 -2.8007
C -0.9414 -1.6226 1.1273
H -2.5679 -4.2249 3.4703
H 1.2576 2.9160 -2.0144
C -5.1737 0.5888 0.6490
C 3.3792 1.1917 -1.4589
O 2.9837 1.0485 -2.7950
H 4.4241 0.8876 -1.3469
O 2.6798 0.3107 -0.6045
C -2.2813 -1.4783 1.4995
N -0.3855 -0.7223 0.1685
C 1.6820 2.9701 -1.0110
C -2.1116 -3.4977 2.8147
C -2.8585 -2.4262 2.3438
C 3.1688 2.6409 -1.0696
H 4.2972 -0.5038 -3.1914
O -4.3736 -0.5389 1.0193

COC(=O)c1ccccc1/N=N/[C@H]1CCC[C@@H](OC)O1, C14H18N2O4

Vibrational wavenumbers, cm⁻¹: 14, 32, 40, 57, 76, 98, 106, 124, 132, 157, 165, 178, 205, 235, 247, 267, 315, 324, 342, 358, 392, 417, 468, 479, 486, 508, 545, 564, 568, 630, 657, 709, 719, 782, 808, 834, 854, 875, 885, 901, 917, 943, 971, 981, 1003, 1008, 1035, 1062, 1065, 1106, 1115, 1119, 1145, 1154, 1164, 1175, 1183, 1183, 1186, 1212, 1223, 1224, 1230, 1260, 1282, 1290, 1324, 1332, 1335, 1345, 1358, 1379, 1387, 1413, 1430, 1474, 1479, 1484, 1484, 1490, 1495, 1497, 1505, 1507, 1519, 1522, 1583, 1627, 1648, 1776, 2910, 2985, 3015, 3028, 3049, 3058, 3064, 3093, 3101, 3106, 3115, 3148, 3153, 3176, 3190, 3202, 3212, 3216
Zero-point energy: 8.493 eV
Entropy at 298.15 K (vibrations below 60 cm^-1 counted as 60): 595.2 J/(mol K)
Rotational constants (GHz): 0.577, 0.175, 0.140

38
C14H18N2O4
H -0.6415 -4.0152 0.3799
C 0.2963 -0.5640 1.9152
C 0.3221 -0.2779 -2.3501
H -1.9877 -3.9644 -0.7950
H 1.2222 1.1254 3.9552
H -1.5100 4.2923 2.4004
C 0.5538 -1.5208 -4.3997
H -0.0591 -1.4967 1.4764
H 1.9225 1.5608 -4.6986
H 0.1962 -1.1423 3.9955
H -1.4278 2.0310 2.7639
H 1.3878 -0.5693 1.8961
C 1.4207 0.7168 -4.2471
C 0.1104 -1.4509 -3.0803
H 0.0239 4.3387 1.4999
C -0.1787 0.5944 1.0539
H 1.5476 -0.5116 -6.0063
C -0.4223 4.3613 2.4925
O -1.2110 -3.4262 -3.1932
C -0.9096 -4.0195 -0.6705
C 1.2097 -0.4459 -4.9824
N 0.4494 0.5057 -0.2614
O 0.2363 1.8275 1.5863
C -0.5499 -2.6672 -2.5287
N -0.2512 -0.1558 -1.0462
O -0.2857 -2.8585 -1.2299
C -0.3284 2.0602 2.8702
C -0.2156 -0.3763 3.3396
C 0.9739 0.8039 -2.9366
H -0.1615 5.2877 2.9942
O 0.0756 3.3069 3.3004
H -1.2710 0.5702 0.9426
H -0.5399 -4.9179 -1.1577
H -0.3138 1.2081 4.8250
H 0.3736 -2.4312 -4.9530
H -1.3024 -0.4997 3.3509
H 1.1036 1.7056 -2.3563
C 0.1418 1.0149 3.8546